# Tautomeric equilibria (computed, isolated molecules, 298.15 K, ±0.5 kcal/mol)

| tautomer A | tautomer B | ΔH (A to B) (kcal/mol) | ΔG (A to B) (kcal/mol) |
| --- | --- | --- | --- |
| CC(C)(C)C1CCC([N+](=O)[O-])CC1 | CC(C)(C)C1CCC(=[N+]([O-])O)CC1 | 12.3 | 12.3 |
| NC(=O)CNC(=O)CCO | N=C(O)CNC(O)=CCO | 38.0 | 37.4 |
| NC(=O)CNC(=O)CCO | NC(=O)CNC(O)=CCO | 25.1 | 24.2 |
| NC(=O)CNC(=O)CCO | NC(O)=CNC(=O)CCO | 21.4 | 21.3 |
| NC(=O)CNC(=O)CCO | NC(=O)CN=C(O)CCO | 12.4 | 12.4 |
| CC(Cc1ccc(C(F)(F)F)cc1)N=O | CC(Cc1ccc(C(F)(F)F)cc1)=NO | -18.1 | -18.0 |
| CC(=O)OCCCCO[N+](=O)[O-] | C=C(O)OCCCCO[N+](=O)[O-] | 26.4 | 25.8 |